# Isomers of C10H16F3NO2 (computed, gas phase, 298.15 K, ±3 kJ/mol)

isomer	enthalpy above the lowest of these (kJ/mol)
C=C[C@]1(C(F)(F)F)NCC[C@H](OC)[C@H]1CO	199
CO[C@H]1CNC[C@@H]2CCC[C@@]21OC(F)(F)F	122
C[C@H]1CCC[C@@](C=O)(OC(F)(F)F)NCC1	109
FC(F)(F)O[C@H]1CNC[C@H]2CCCO[C@@H]2C1	108
FC(F)(F)O[C@H]1CCO[C@@H]2NCCCC[C@H]21	86
CCN[C@]12CCC[C@H]1O[C@H](OC(F)(F)F)C2	68
CN[C@]1(C(C)=O)CCCC[C@@H]1OC(F)(F)F	61
CC(=O)N[C@H]1CCCCC[C@H]1OC(F)(F)F	0